Calculated proton affinities (gas phase, 298.15 K, ±0.4 kcal/mol)

CN(C)C1CC1Br

{"ion_formed": "C[NH+](C)C1CC1Br", "atom": "N", "proton_affinity_kcal_per_mol": 225.2}

CN(C)C1CC1N

{"ion_formed": "C[NH+](C)C1CC1N", "atom": "N", "proton_affinity_kcal_per_mol": 235.4}
{"ion_formed": "CN(C)C1CC1[NH3+]", "atom": "N", "proton_affinity_kcal_per_mol": 226.6}

COC(=O)C1CC1OC

{"ion_formed": "COC(=[OH+])C1CC1OC", "atom": "O", "proton_affinity_kcal_per_mol": 200.5}

COC(=O)C1CC1S

{"ion_formed": "COC(=[OH+])C1CC1S", "atom": "O", "proton_affinity_kcal_per_mol": 196.6}
{"ion_formed": "COC(=O)C1CC1[SH2+]", "atom": "S", "proton_affinity_kcal_per_mol": 193.3}
{"ion_formed": "C[OH+]C(=O)C1CC1S", "atom": "O", "proton_affinity_kcal_per_mol": 178.8}